Relaxed molecules: calculated positions (Å); atoms in the order of the SMILES, hydrogens last

# CS[C@H](NC1CCC1)C(=O)O

Positions:
C1 -0.90 -2.95 0.92
S2 -1.83 -1.42 1.12
C3 -0.42 -0.26 1.20
N4 0.37 -0.29 0.00
C5 -0.12 0.58 -1.04
C6 -0.03 2.13 -0.92
C7 0.28 2.15 -2.44
C8 0.70 0.67 -2.33
C9 0.45 -0.58 2.39
O10 1.59 -0.98 2.32
O11 -0.17 -0.35 3.55
H12 -1.61 -3.71 0.58
H13 -0.13 -2.81 0.16
H14 -0.45 -3.27 1.86
H15 -0.90 0.70 1.39
H16 1.34 -0.13 0.21
H17 -1.15 0.29 -1.27
H18 0.85 2.41 -0.34
H19 -0.89 2.68 -0.56
H20 -0.64 2.26 -3.02
H21 1.01 2.87 -2.79
H22 1.77 0.59 -2.10
H23 0.45 -0.01 -3.14
H24 0.45 -0.58 4.25

# C=C[C@H](O)N/C=C/Br

Positions:
C1 -1.45 1.81 -1.80
C2 -0.70 0.72 -1.69
C3 -0.62 -0.12 -0.45
O4 -1.42 0.47 0.55
N5 0.77 -0.27 -0.07
C6 1.03 -1.21 0.92
C7 1.89 -1.03 1.93
Br8 2.30 -2.43 3.13
H9 -1.46 2.38 -2.72
H10 -2.05 2.16 -0.98
H11 -0.10 0.36 -2.51
H12 -0.99 -1.13 -0.67
H13 -1.36 -0.07 1.34
H14 1.21 0.63 0.09
H15 0.52 -2.16 0.80
H16 2.43 -0.12 2.12

# C#CCC[C@H](C#N)c1ccc(C#N)cc1

Positions:
C1 1.39 -1.53 -3.26
C2 0.39 -1.50 -2.59
C3 -0.80 -1.48 -1.73
C4 -0.54 -2.10 -0.36
C5 0.59 -1.39 0.40
C6 0.85 -2.11 1.66
N7 1.01 -2.68 2.65
C8 0.28 0.07 0.67
C9 0.77 1.05 -0.19
C10 0.45 2.38 0.00
C11 -0.38 2.75 1.06
C12 -0.72 4.13 1.27
N13 -0.99 5.24 1.43
C14 -0.87 1.77 1.93
C15 -0.54 0.44 1.73
H16 2.26 -1.56 -3.86
H17 -1.15 -0.45 -1.62
H18 -1.60 -2.03 -2.22
H19 -0.27 -3.15 -0.48
H20 -1.45 -2.05 0.24
H21 1.50 -1.45 -0.20
H22 1.41 0.76 -1.02
H23 0.83 3.14 -0.67
H24 -1.51 2.06 2.76
H25 -0.91 -0.31 2.42

# CC(=O)N[C@H]1C[C@H]1/C=C/c1ccncc1

Positions:
C1 -1.97 -1.44 1.71
C2 -1.86 -1.46 0.21
O3 -1.29 -2.34 -0.40
N4 -2.42 -0.38 -0.42
C5 -2.29 -0.19 -1.83
C6 -1.92 1.19 -2.29
C7 -0.90 0.09 -2.39
C8 0.26 -0.02 -1.50
C9 0.62 0.87 -0.57
C10 1.70 0.65 0.41
C11 2.11 -0.64 0.79
C12 3.13 -0.77 1.71
N13 3.77 0.26 2.29
C14 3.36 1.48 1.93
C15 2.34 1.72 1.02
H16 -0.98 -1.20 2.12
H17 -2.69 -0.72 2.09
H18 -2.23 -2.44 2.06
H19 -2.85 0.33 0.13
H20 -2.94 -0.79 -2.44
H21 -1.78 1.94 -1.53
H22 -2.36 1.55 -3.21
H23 -0.75 -0.33 -3.38
H24 0.81 -0.95 -1.58
H25 0.12 1.83 -0.51
H26 1.62 -1.51 0.39
H27 3.46 -1.76 2.02
H28 3.87 2.30 2.41
H29 2.07 2.74 0.77

# COC(=O)CN(C=O)CC(N)=O

Positions:
C1 -2.43 -1.21 -2.41
O2 -2.22 -0.88 -1.03
C3 -1.00 -0.43 -0.75
O4 -0.13 -0.26 -1.57
C5 -0.86 -0.11 0.72
N6 0.50 -0.26 1.17
C7 1.02 -1.51 1.10
O8 0.41 -2.45 0.64
C9 1.21 0.83 1.81
C10 1.75 1.93 0.90
N11 1.73 1.68 -0.43
O12 2.20 2.94 1.40
H13 -2.29 -0.32 -3.03
H14 -3.45 -1.56 -2.47
H15 -1.73 -1.98 -2.72
H16 -1.54 -0.76 1.28
H17 -1.17 0.93 0.87
H18 2.04 -1.58 1.49
H19 0.58 1.32 2.55
H20 2.06 0.42 2.34
H21 1.26 0.88 -0.83
H22 2.08 2.41 -1.03

# N#Cc1ccc([C@H](O)/C=C/C(=O)CO)cc1

Positions:
N1 0.80 -5.76 2.38
C2 0.49 -4.81 1.80
C3 0.10 -3.63 1.09
C4 -1.25 -3.37 0.87
C5 -1.62 -2.22 0.16
C6 -0.65 -1.35 -0.31
C7 -1.05 -0.10 -1.08
O8 -0.37 0.00 -2.32
C9 -0.73 1.12 -0.27
C10 0.09 2.10 -0.67
C11 0.35 3.26 0.21
O12 -0.12 3.38 1.33
C13 1.25 4.34 -0.34
O14 1.43 5.37 0.58
C15 0.70 -1.62 -0.09
C16 1.08 -2.75 0.61
H17 -2.00 -4.05 1.24
H18 -2.67 -2.02 -0.01
H19 -2.13 -0.13 -1.24
H20 -0.53 -0.81 -2.81
H21 -1.20 1.19 0.70
H22 0.56 2.06 -1.64
H23 2.21 3.88 -0.60
H24 0.80 4.71 -1.27
H25 0.89 5.13 1.35
H26 1.45 -0.93 -0.46
H27 2.12 -2.97 0.79

# N=C(CCN)c1ccco1

Positions:
N1 0.97 0.54 -1.41
C2 0.26 0.06 -0.46
C3 -1.24 0.22 -0.48
C4 -1.76 1.01 -1.66
N5 -1.36 2.41 -1.55
C6 0.81 -0.67 0.68
C7 0.24 -1.24 1.77
C8 1.31 -1.81 2.54
C9 2.44 -1.53 1.85
O10 2.16 -0.84 0.72
H11 1.96 0.34 -1.24
H12 -1.68 -0.78 -0.47
H13 -1.55 0.71 0.45
H14 -1.42 0.54 -2.59
H15 -2.85 0.97 -1.65
H16 -0.37 2.47 -1.74
H17 -1.83 2.96 -2.25
H18 -0.81 -1.26 2.01
H19 1.24 -2.34 3.47
H20 3.48 -1.75 2.02

# O=C(CBr)CCCO

Positions:
O1 1.84 -0.47 -0.74
C2 0.65 -0.67 -0.83
C3 -0.02 -0.63 -2.18
Br4 -0.87 -2.34 -2.54
C5 -0.21 -0.95 0.38
C6 0.13 -0.01 1.54
C7 -0.40 1.39 1.28
O8 -0.01 1.89 0.00
H9 -0.80 0.12 -2.20
H10 0.71 -0.46 -2.96
H11 -0.01 -1.99 0.67
H12 -1.26 -0.89 0.12
H13 1.21 0.01 1.67
H14 -0.31 -0.38 2.46
H15 -1.49 1.38 1.26
H16 -0.09 2.07 2.07
H17 0.95 1.93 -0.02